## Computed geometry (gas phase, Å, at the energy minimum)

20
C8H7F3O2
C -0.6765 -0.1724 1.4930
H -2.4087 -2.2673 -1.3949
H -1.3117 -0.2537 2.3623
F 1.5074 2.8763 -1.5576
H -0.2180 -1.6466 -1.5380
C 0.3286 0.7750 1.4286
O 2.1807 1.7634 0.2528
C 1.8925 2.9635 -0.2830
H -1.3040 -3.4701 -0.6819
F 0.9189 3.5969 0.3731
C 0.9343 -0.0190 -0.7679
C 1.1224 0.8444 0.2915
H -3.0083 -3.4190 -0.1817
H 0.5042 1.4572 2.2468
C -2.1582 -2.8195 -0.4879
F 2.9843 3.7036 -0.2273
C -0.0787 -0.9747 -0.7063
O -1.8970 -1.9391 0.5885
H 1.5736 0.0501 -1.6353
C -0.8859 -1.0489 0.4254
SMILES: COc1ccc(OC(F)(F)F)cc1